Heats of reaction, calculated (isolated molecules, 298.15 K, ±3 kJ/mol)

{"reaction": "Cc1nncc(CC2CS2)c1N + ClCl -> Cc1nncc(CC2(Cl)CS2)c1N + Cl", "type": "chlorination of a saturated carbon", "heat_of_reaction_kj_per_mol": -114, "gibbs_energy_of_reaction_kj_per_mol": -110}
{"reaction": "Cc1nncc(CC2CS2)c1N + ClCl -> Nc1c(CC2CS2)cnnc1CCl + Cl", "type": "chlorination of a saturated carbon", "heat_of_reaction_kj_per_mol": -114, "gibbs_energy_of_reaction_kj_per_mol": -111}
{"reaction": "CC(CCC#N)C(=O)O + ClCl -> CC(Cl)(CCC#N)C(=O)O + Cl", "type": "chlorination of a saturated carbon", "heat_of_reaction_kj_per_mol": -107, "gibbs_energy_of_reaction_kj_per_mol": -105}
{"reaction": "CC(CCC#N)C(=O)O + C -> CC(C)C(=O)O + CCC#N", "type": "exchange of groups with methane", "heat_of_reaction_kj_per_mol": 14, "gibbs_energy_of_reaction_kj_per_mol": 4}
{"reaction": "CC=CP(=O)(OC)OC + [H][H] -> CCCP(=O)(OC)OC", "type": "hydrogenation of the C=C bond", "heat_of_reaction_kj_per_mol": -118, "gibbs_energy_of_reaction_kj_per_mol": -83}
{"reaction": "CC=CP(=O)(OC)OC + O -> CCC(O)P(=O)(OC)OC", "type": "addition of water to the C=C bond", "heat_of_reaction_kj_per_mol": -25, "gibbs_energy_of_reaction_kj_per_mol": 24}